## Computed tautomers (isolated molecules, 298.15 K, from a machine-learned potential, ±0.5 kcal/mol)

tautomer A,tautomer B,ΔH (A to B) (kcal/mol),ΔG (A to B) (kcal/mol),B at equilibrium (%)
CC(=O)C[SiH2]OCc1cccs1,CC(O)=C[SiH2]OCc1cccs1,7.3,7.5,<1
CC(=O)C[SiH2]OCc1cccs1,C=C(O)C[SiH2]OCc1cccs1,13.5,13.8,<1